Vibrations, calculated (isolated molecules, harmonic):

**C#C[C@H](CF)CCCc1ccccc1, C13H15F**

Vibrational wavenumbers, cm⁻¹: 20, 27, 40, 86, 113, 134, 154, 175, 224, 248, 306, 355, 398, 411, 465, 498, 508, 546, 584, 629, 649, 658, 711, 751, 766, 812, 832, 859, 914, 928, 954, 987, 998, 1004, 1019, 1050, 1058, 1064, 1087, 1107, 1124, 1136, 1172, 1184, 1199, 1225, 1236, 1271, 1303, 1325, 1330, 1343, 1358, 1369, 1377, 1409, 1424, 1487, 1490, 1497, 1505, 1518, 1534, 1633, 1654, 2172, 3025, 3032, 3035, 3041, 3064, 3068, 3082, 3096, 3126, 3166, 3170, 3185, 3194, 3206, 3462
Zero-point energy: 642 kJ/mol
Entropy at 298.15 K (vibrations below 60 cm^-1 counted as 60): 491.8 J/(mol K)
Rotational constants (GHz): 1.029, 0.345, 0.321

**COC(=O)[C@H]1O[C@H]1OC(C)=O, C6H8O5**

Vibrational wavenumbers, cm⁻¹: 43, 69, 77, 107, 133, 151, 167, 213, 247, 319, 375, 394, 459, 535, 592, 659, 728, 811, 833, 902, 912, 983, 1016, 1048, 1070, 1082, 1154, 1161, 1186, 1216, 1236, 1263, 1306, 1396, 1412, 1465, 1481, 1486, 1490, 1497, 1506, 1809, 1815, 3066, 3068, 3146, 3152, 3170, 3185, 3185, 3187
Zero-point energy: 377 kJ/mol
Entropy at 298.15 K (vibrations below 60 cm^-1 counted as 60): 444.1 J/(mol K)
Rotational constants (GHz): 1.548, 0.983, 0.739